Conformers (computed, isolated molecules, atoms numbered as in the SMILES, hydrogens last, ±0.4 kJ/mol):

c1ncc(O[C@H]2CCCC[C@H]3NCCC[C@H]32)nn1

| conformer | shape | energy above the lowest (kJ/mol) |
| --- | --- | --- |
| 1 | C3-C4-O5-C6 179°; C4-O5-C6-C7 157°; C10 on C11 axial; C6 on C16 equatorial | 0.00 |
| 2 | C3-C4-O5-C6 -179°; C4-O5-C6-C7 79°; C10 on C11 axial; C6 on C16 equatorial | 0.71 |
| 3 | C3-C4-O5-C6 -179°; C4-O5-C6-C7 79°; C10 on C11 axial; C6 on C16 equatorial | 4.49 |
| 4 | C3-C4-O5-C6 -180°; C4-O5-C6-C7 76° | 5.56 |

c1ncc(O[C@H]2CCCC[C@H]3NCCC[C@@H]32)nn1

| conformer | shape | energy above the lowest (kJ/mol) |
| --- | --- | --- |
| 1 | C3-C4-O5-C6 179°; C4-O5-C6-C7 75°; C10 on C11 equatorial; C6 on C16 equatorial | 0.00 |
| 2 | C3-C4-O5-C6 -179°; C4-O5-C6-C7 80°; C10 on C11 equatorial; C6 on C16 equatorial | 3.93 |
| 3 | C3-C4-O5-C6 180°; C4-O5-C6-C7 81°; C10 on C11 equatorial; C6 on C16 equatorial | 4.10 |
| 4 | C3-C4-O5-C6 -179°; C4-O5-C6-C7 84°; C10 on C11 equatorial; C6 on C16 equatorial | 7.24 |
| 5 | C3-C4-O5-C6 173°; C4-O5-C6-C7 -67°; C10 on C11 equatorial; C6 on C16 equatorial | 12.92 |

c1ncc(O[C@H]2CCCC[C@@H]3NCCC[C@H]32)nn1

| conformer | shape | energy above the lowest (kJ/mol) |
| --- | --- | --- |
| 1 | C3-C4-O5-C6 179°; C4-O5-C6-C7 159°; C10 on C11 equatorial; C6 on C16 equatorial | 0.00 |
| 2 | C3-C4-O5-C6 -179°; C4-O5-C6-C7 77°; C10 on C11 equatorial; C6 on C16 equatorial | 1.40 |
| 3 | C3-C4-O5-C6 -179°; C4-O5-C6-C7 80°; C10 on C11 equatorial; C6 on C16 equatorial | 12.82 |
| 4 | C3-C4-O5-C6 179°; C4-O5-C6-C7 83° | 17.67 |